Computed reaction energies (isolated molecules, 298.15 K, ±0.6 kcal/mol)

reaction: ΔH (kcal/mol); ΔG (kcal/mol); log10 K
- C#CCC[SiH2]Br + ClCl = C#CCC(Cl)[SiH2]Br + Cl: -27.1; -26.7; 19.5
- C#CCC[SiH2]Br + [H][H] = C=CCC[SiH2]Br: -40.2; -31.9; 23.4
- C#CCC[SiH2]Br + ClCl = C#CC(Cl)C[SiH2]Br + Cl: -26.9; -26.4; 19.3
- C#CCC[SiH2]Br + C = C#C + CCC[SiH2]Br: 6.6; 6.1; -4.5
- C#CCC[SiH2]Br + C = C#CC + CC[SiH2]Br: 1.8; 0.2; -0.1
- C#Cc1cnc(N)cn1 + ClCl = C#Cc1ncc(N)nc1Cl + Cl: -29.2; -28.7; 21.1
- C#Cc1cnc(N)cn1 + O[N+](=O)[O-] = C#Cc1cnc(N)c([N+](=O)[O-])n1 + O: -29.0; -27.7; 20.3
- C#Cc1cnc(N)cn1 + ClCl = C#Cc1cnc(N)c(Cl)n1 + Cl: -31.6; -31.0; 22.7
- C#Cc1cnc(N)cn1 + O[N+](=O)[O-] = C#Cc1ncc(N)nc1[N+](=O)[O-] + O: -23.6; -22.7; 16.6
- C#Cc1cnc(N)cn1 + [H][H] = C=Cc1cnc(N)cn1: -43.8; -34.8; 25.5
- O=CC(=O)CC(=O)O + CO = COC(O)(C=O)CC(=O)O: -13.6; -0.4; 0.3
- O=CC(=O)CC(=O)O + O = O=CC(O)(O)CC(=O)O: -10.6; 1.5; -1.1
- O=CC(=O)CC(=O)O + CO = COC(=O)CC(=O)C=O + O: -5.4; -4.1; 3.0
- O=CC(=O)CC(=O)O + C#N = N#CC(O)C(=O)CC(=O)O: -16.4; -5.0; 3.7
- O=CC(=O)CC(=O)O + C = C=O + CC(=O)CC(=O)O: 4.1; 2.8; -2.1
- O=CC(=O)CC(=O)O = CC(=O)C=O + O=C=O: -9.9; -20.8; 15.2
- O=CC(=O)CC(=O)O + O = O=C(O)CC(=O)C(O)O: -10.8; 1.3; -1.0
- O=CC(=O)CC(=O)O + OO = O=C(O)CC(=O)C(=O)O + O: -87.3; -85.5; 62.7
- NC(=O)n1cnnn1 + O = N + O=C(O)n1cnnn1: 7.5; 7.9; -5.8
- NC(=O)n1cnnn1 + ClCl = NC(=O)n1nnnc1Cl + Cl: -21.2; -20.7; 15.2
- NC(=O)n1cnnn1 + O[N+](=O)[O-] = NC(=O)n1nnnc1[N+](=O)[O-] + O: -11.3; -10.2; 7.5